Calculated conformers (gas phase, atoms numbered as in the SMILES, hydrogens last, ±0.4 kJ/mol):

CC(=O)/C=C(\O)CC#N

conformer: shape, ΔE (kJ/mol)
1: C1-C2-C4-C5 -180°; C4-C5-O6-H14 0°; C4-C5-C7-C8 0°; hydrogen bond O6-H···O3 1.64 Å, 0.00
2: C1-C2-C4-C5 -180°; C4-C5-O6-H14 1°; C4-C5-C7-C8 -115°; hydrogen bond O6-H···O3 1.65 Å, 8.12

CC(=O)/C=C(/O)CC(=O)O

1: C1-C2-C4-C5 179°; C4-C5-O6-H15 178°; C4-C5-C7-C8 -176°; C5-C7-C8-O9 -2°; C7-C8-O10-H18 180°; hydrogen bond O6-H···O9 1.73 Å, 0.00
2: C1-C2-C4-C5 176°; C4-C5-O6-H15 174°; C4-C5-C7-C8 -166°; C5-C7-C8-O9 -13°; C7-C8-O10-H18 178°; hydrogen bond O6-H···O9 1.74 Å, 0.12
3: C1-C2-C4-C5 175°; C4-C5-O6-H15 170°; C4-C5-C7-C8 -157°; C5-C7-C8-O9 -22°; C7-C8-O10-H18 177°; hydrogen bond O6-H···O9 1.76 Å, 0.31
4: C1-C2-C4-C5 -162°; C4-C5-O6-H15 173°; C4-C5-C7-C8 -96°; C5-C7-C8-O9 -94°; C7-C8-O10-H18 -3°; hydrogen bond O10-H···O3 1.76 Å, 1.18
5: C1-C2-C4-C5 -162°; C4-C5-O6-H15 5°; C4-C5-C7-C8 -91°; C5-C7-C8-O9 -103°; C7-C8-O10-H18 1°; hydrogen bond O10-H···O3 1.73 Å, 5.53

CC(=O)/C=C(\O)CC(=O)O

1: C1-C2-C4-C5 -178°; C4-C5-O6-H15 1°; C4-C5-C7-C8 -108°; C5-C7-C8-O9 20°; C7-C8-O10-H18 -178°; hydrogen bond O6-H···O3 1.65 Å, 0.00
2: C1-C2-C4-C5 -180°; C4-C5-O6-H15 0°; C4-C5-C7-C8 -119°; C5-C7-C8-O9 -135°; C7-C8-O10-H18 180°; hydrogen bond O6-H···O3 1.65 Å, 0.40
3: C1-C2-C4-C5 -180°; C4-C5-O6-H15 0°; C4-C5-C7-C8 4°; C5-C7-C8-O9 -21°; C7-C8-O10-H18 177°; hydrogen bond O6-H···O3 1.63 Å, 1.15
4: C1-C2-C4-C5 180°; C4-C5-O6-H15 -1°; C4-C5-C7-C8 116°; C5-C7-C8-O9 -139°; C7-C8-O10-H18 -5°; hydrogen bond O6-H···O3 1.61 Å, 2.92

CC(=O)/C=C(/O)CCO

1: C1-C2-C4-C5 -178°; C4-C5-O6-H14 -172°; C4-C5-C7-C8 131°; C5-C7-C8-O9 67°; C7-C8-O9-H19 -172°; hydrogen bond O6-H···O9 1.83 Å, 0.00
2: C1-C2-C4-C5 -165°; C4-C5-O6-H14 5°; C4-C5-C7-C8 -96°; C5-C7-C8-O9 58°; C7-C8-O9-H19 34°; hydrogen bond O9-H···O3 1.95 Å, 1.93
3: C1-C2-C4-C5 177°; C4-C5-O6-H14 174°; C4-C5-C7-C8 -137°; C5-C7-C8-O9 -65°; C7-C8-O9-H19 -75°; hydrogen bond O6-H···O9 1.82 Å, 2.00
4: C1-C2-C4-C5 -163°; C4-C5-O6-H14 -178°; C4-C5-C7-C8 -97°; C5-C7-C8-O9 59°; C7-C8-O9-H19 31°; hydrogen bond O9-H···O3 1.93 Å, 6.83

CC(=O)/C=C(\O)CN

1: C1-C2-C4-C5 179°; C4-C5-O6-H13 0°; C4-C5-C7-N8 -120°; C5-C7-N8-H16 60°; hydrogen bond O6-H···O3 1.66 Å, 0.00
2: C1-C2-C4-C5 -180°; C4-C5-O6-H13 1°; C4-C5-C7-N8 9°; C5-C7-N8-H16 74°; hydrogen bond O6-H···O3 1.65 Å, 0.86
3: C1-C2-C4-C5 179°; C4-C5-O6-H13 0°; C4-C5-C7-N8 0°; C5-C7-N8-H16 -60°; hydrogen bond O6-H···O3 1.63 Å, 1.81
4: C1-C2-C4-C5 180°; C4-C5-O6-H13 1°; C4-C5-C7-N8 -125°; C5-C7-N8-H16 -57°; hydrogen bond O6-H···O3 1.65 Å, 4.66
5: C1-C2-C4-C5 -180°; C4-C5-O6-H13 1°; C4-C5-C7-N8 -106°; C5-C7-N8-H16 71°; hydrogen bond O6-H···O3 1.67 Å, 11.93

CC(=O)/C=C(/O)F

1: C1-C2-C4-C5 -1°; C4-C5-O6-H12 0°, 0.00
2: C1-C2-C4-C5 0°; C4-C5-O6-H12 178°, 0.48
3: C1-C2-C4-C5 180°; C4-C5-O6-H12 179°, 4.13
4: C1-C2-C4-C5 180°; C4-C5-O6-H12 0°, 8.06